**Proton affinities (computed, isolated molecules, 298.15 K, ±0.018 eV)**

C=CC=NCC

ion formed: atom, proton affinity (eV)
C=CC=[NH+]CC: N, 9.807

C=CC=NCC=C

C=CC=[NH+]CC=C: N, 9.803

C=CC=NCO

C=CC=[NH+]CO: N, 9.651

C=CC=NCl

C=CC=[NH+]Cl: N, 8.798

C=CC=NF

C=CC=[NH+]F: N, 8.399

C=CC=NOC(F)(F)F

C=CC=[NH+]OC(F)(F)F: N, 8.414
C=CC=N[OH+]C(F)(F)F: O, 7.119

C=CC=NS

C=CC=[NH+]S: N, 9.127
C=CC=N[SH2+]: S, 8.045

C=CC=NS(C)(=O)=O

C=CC=[NH+]S(C)(=O)=O: N, 9.056
C=CC=NS(C)(=O)=[OH+]: O, 8.636